**Deprotonation enthalpies, computed (isolated molecules, 298.15 K, ±1.9 kJ/mol)**

Nc1ncccc1O:

ion formed,atom,deprotonation enthalpy (kJ/mol)
Nc1ncccc1[O-],O,1431
[NH-]c1ncccc1O,N,1469

Nc1ncccc1S:

ion formed,atom,deprotonation enthalpy (kJ/mol)
Nc1ncccc1[S-],S,1394
[NH-]c1ncccc1S,N,1480